**Calculated acidities (isolated molecules, 298.15 K, machine-learned potential, ±0.02 eV)**

CC(=O)OC(C)Cc1ccncc1

| ion formed | atom | deprotonation enthalpy (eV) |
| --- | --- | --- |
| [CH2-]C(=O)OC(C)Cc1ccncc1 | C | 15.784 |

CC(=O)OC(C)N

| ion formed | atom | deprotonation enthalpy (eV) |
| --- | --- | --- |
| [CH2-]C(=O)OC(C)N | C | 16.091 |

CC(=O)OC(C)Oc1ccccc1

| ion formed | atom | deprotonation enthalpy (eV) |
| --- | --- | --- |
| [CH2-]C(=O)OC(C)Oc1ccccc1 | C | 15.700 |